**Tautomeric equilibria (calculated, gas phase, 298.15 K, from a machine-learned potential, ±0.5 kcal/mol)**

{"tautomer_a": "O=CC=CC=C1C=CNC=C1", "tautomer_b": "OC=CC=Cc1ccncc1", "delta_h_a_to_b_kcal_per_mol": -6.1, "delta_g_a_to_b_kcal_per_mol": -6.0}
{"tautomer_a": "O=CCC=Cc1ccncc1", "tautomer_b": "OC=CC=Cc1ccncc1", "delta_h_a_to_b_kcal_per_mol": 2.6, "delta_g_a_to_b_kcal_per_mol": 3.0}